Relaxed molecules: calculated positions (Å); atoms in the order of the SMILES, hydrogens last

| atom | x (Å) | y (Å) | z (Å) |
| --- | --- | --- | --- |
| C1 | -2.044 | -4.685 | 1.334 |
| C2 | -1.007 | -3.660 | 1.338 |
| C3 | -0.143 | -2.818 | 1.348 |
| C4 | 0.887 | -1.771 | 1.307 |
| O5 | 1.850 | -2.017 | 0.299 |
| C6 | 0.233 | -0.421 | 1.184 |
| C7 | 0.536 | 0.473 | 0.243 |
| C8 | -0.167 | 1.777 | 0.211 |
| O9 | -1.020 | 2.095 | 1.023 |
| C10 | 0.198 | 2.715 | -0.857 |
| C11 | -0.253 | 3.969 | -1.137 |
| C12 | 0.460 | 4.401 | -2.291 |
| C13 | 1.290 | 3.378 | -2.624 |
| O14 | 1.148 | 2.342 | -1.766 |
| H15 | -1.887 | -5.381 | 0.512 |
| H16 | -2.031 | -5.249 | 2.265 |
| H17 | -3.028 | -4.235 | 1.217 |
| H18 | 1.443 | -1.791 | 2.247 |
| H19 | 1.379 | -2.294 | -0.491 |
| H20 | -0.528 | -0.181 | 1.919 |
| H21 | 1.298 | 0.271 | -0.496 |
| H22 | -1.000 | 4.498 | -0.575 |
| H23 | 0.373 | 5.343 | -2.804 |
| H24 | 2.011 | 3.242 | -3.410 |

Bonds of each atom but hydrogen, with their lengths:
C1: C2 1.458, H15 1.088, H16 1.089, H17 1.088
C2: C1 1.458, C3 1.206
C3: C2 1.206, C4 1.469
C4: C3 1.469, O5 1.416, C6 1.505, H18 1.092
O5: C4 1.416, H19 0.961
C6: C4 1.505, C7 1.333, H20 1.085
C7: C6 1.333, C8 1.482, H21 1.081
C8: C7 1.482, O9 1.220, C10 1.468
O9: C8 1.220
C10: C8 1.468, C11 1.362, O14 1.367
C11: C10 1.362, C12 1.424, H22 1.074
C12: C11 1.424, C13 1.359, H23 1.076
C13: C12 1.359, O14 1.353, H24 1.075
O14: C10 1.367, C13 1.353

Double bonds: C6=C7, C8=O9
Triple bond: C2#C3
Aromatic bonds: C10:C11, C10:O14, C11:C12, C12:C13, C13:O14

C4 [C@@H]: H18, O5, C6 clockwise seen from C3
C6=C7 E: C4 and C8 on opposite sides

SMILES: CC#C[C@@H](O)/C=C/C(=O)c1ccco1


| atom | x (Å) | y (Å) | z (Å) |
| --- | --- | --- | --- |
| C1 | 3.680 | -3.114 | -0.235 |
| O2 | 2.474 | -2.769 | -0.912 |
| C3 | 1.830 | -1.694 | -0.421 |
| N4 | 2.281 | -1.050 | 0.572 |
| C5 | 0.576 | -1.438 | -1.225 |
| C6 | -0.216 | -0.257 | -0.750 |
| C7 | -1.169 | -0.389 | 0.252 |
| C8 | -1.885 | 0.707 | 0.731 |
| C9 | -1.643 | 1.968 | 0.195 |
| O10 | -2.281 | 3.104 | 0.581 |
| C11 | -3.232 | 2.982 | 1.619 |
| C12 | -0.689 | 2.120 | -0.812 |
| C13 | 0.013 | 1.020 | -1.272 |
| H14 | 4.069 | -3.981 | -0.757 |
| H15 | 3.477 | -3.350 | 0.807 |
| H16 | 4.387 | -2.288 | -0.272 |
| H17 | 1.659 | -0.277 | 0.788 |
| H18 | 0.877 | -1.309 | -2.266 |
| H19 | -0.024 | -2.349 | -1.192 |
| H20 | -1.363 | -1.367 | 0.676 |
| H21 | -2.619 | 0.561 | 1.508 |
| H22 | -2.772 | 2.600 | 2.532 |
| H23 | -4.056 | 2.331 | 1.327 |
| H24 | -3.608 | 3.985 | 1.798 |
| H25 | -0.516 | 3.106 | -1.218 |
| H26 | 0.751 | 1.151 | -2.052 |

Bonds of each atom but hydrogen, with their lengths:
C1: O2 1.425, H14 1.084, H15 1.088, H16 1.088
O2: C1 1.425, C3 1.346
C3: O2 1.346, N4 1.267, C5 1.511
N4: C3 1.267, H17 1.015
C5: C3 1.511, C6 1.499, H18 1.091, H19 1.091
C6: C5 1.499, C7 1.389, C13 1.398
C7: C6 1.389, C8 1.394, H20 1.083
C8: C7 1.394, C9 1.391, H21 1.079
C9: C8 1.391, O10 1.359, C12 1.395
O10: C9 1.359, C11 1.413
C11: O10 1.413, H22 1.091, H23 1.090, H24 1.086
C12: C9 1.395, C13 1.384, H25 1.080
C13: C6 1.398, C12 1.384, H26 1.082

Double bond: C3=N4
Aromatic bonds: C6:C7, C6:C13, C7:C8, C8:C9, C9:C12, C12:C13

SMILES: COC(=N)Cc1ccc(OC)cc1


| atom | x (Å) | y (Å) | z (Å) |
| --- | --- | --- | --- |
| C1 | 0.247 | -2.997 | 1.305 |
| C2 | -0.802 | -1.892 | 1.217 |
| C3 | -2.203 | -2.493 | 1.117 |
| C4 | -0.527 | -1.006 | 0.040 |
| C5 | -0.226 | 0.291 | 0.103 |
| C6 | 0.045 | 1.141 | -1.099 |
| O7 | -0.916 | 2.193 | -1.195 |
| C8 | 1.413 | 1.773 | -1.030 |
| C9 | 1.630 | 3.022 | -0.226 |
| C10 | 1.696 | 3.068 | -1.731 |
| H11 | 1.249 | -2.583 | 1.410 |
| H12 | 0.052 | -3.649 | 2.157 |
| H13 | 0.228 | -3.611 | 0.402 |
| H14 | -0.745 | -1.281 | 2.122 |
| H15 | -2.410 | -3.135 | 1.973 |
| H16 | -2.964 | -1.715 | 1.078 |
| H17 | -2.291 | -3.097 | 0.213 |
| H18 | -0.574 | -1.485 | -0.936 |
| H19 | -0.172 | 0.797 | 1.064 |
| H20 | -0.008 | 0.513 | -1.995 |
| H21 | -1.782 | 1.793 | -1.099 |
| H22 | 2.212 | 1.045 | -1.016 |
| H23 | 0.761 | 3.467 | 0.232 |
| H24 | 2.551 | 3.112 | 0.328 |
| H25 | 2.663 | 3.186 | -2.194 |
| H26 | 0.870 | 3.541 | -2.238 |

Bonds of each atom but hydrogen, with their lengths:
C1: C2 1.526, H11 1.089, H12 1.090, H13 1.092
C2: C1 1.526, C3 1.528, C4 1.499, H14 1.093
C3: C2 1.528, H15 1.090, H16 1.089, H17 1.091
C4: C2 1.499, C5 1.333, H18 1.088
C5: C4 1.333, C6 1.497, H19 1.087
C6: C5 1.497, O7 1.428, C8 1.509, H20 1.095
O7: C6 1.428, H21 0.959
C8: C6 1.509, C9 1.501, C10 1.500, H22 1.081
C9: C8 1.501, C10 1.507, H23 1.078, H24 1.079
C10: C8 1.500, C9 1.507, H25 1.079, H26 1.078

Double bond: C4=C5

C6 [C@@H]: H20, O7, C8 clockwise seen from C5
C4=C5 E: C2 and C6 on opposite sides

SMILES: CC(C)/C=C/[C@@H](O)C1CC1